## Geometry (computed, gas phase, Å, at the energy minimum)

### O=C(O)C[C@H](O)/C=C/C(=O)[C@H]1CO1, C8H10O5

Rotational constants (GHz): 2.019, 0.291, 0.270

23
C8H10O5
C 2.129 1.052 0.274
C -0.056 0.088 0.908
O 1.404 -1.124 -0.512
C 1.363 -0.234 0.579
O -2.705 0.771 1.576
H 2.052 1.767 1.093
H 2.331 -1.356 -0.632
H 5.211 1.654 -0.257
C -2.478 -0.035 0.694
C -3.586 -0.756 -1.506
H -4.519 -0.728 -2.052
C -1.112 -0.435 0.283
H -2.704 -0.416 -2.036
H 1.819 -0.699 1.462
C 3.583 0.783 0.008
H -0.991 -1.163 -0.504
O -3.392 -1.901 -0.689
H 1.707 1.530 -0.613
H -0.224 0.795 1.713
C -3.627 -0.650 -0.041
O 4.076 -0.309 -0.140
H -4.583 -0.549 0.455
O 4.302 1.914 -0.062

### O=C(O)C[C@H](O)/C=C\C(=O)[C@H]1CO1, C8H10O5

Rotational constants (GHz): 1.733, 0.359, 0.322

23
C8H10O5
H 2.297 -0.427 1.101
O -2.065 1.602 -3.013
O 0.843 -2.257 3.037
H 1.405 -1.331 -1.634
C 0.558 -1.472 0.361
H -3.077 1.856 -1.152
C 0.633 -0.888 -1.015
H -2.016 3.669 -2.530
H -0.485 -1.590 0.660
H 1.106 -3.130 1.157
C -1.240 0.733 -0.816
O 1.620 -0.265 3.684
H 0.015 0.374 -2.568
H 0.777 0.423 1.391
H 1.573 -0.722 4.533
H -0.400 2.791 -2.454
C 1.200 -1.138 2.756
C -1.480 2.740 -2.394
C -2.103 1.680 -1.590
C -0.135 0.078 -1.539
O 1.206 -2.730 0.286
O -1.476 0.563 0.368
C 1.247 -0.558 1.371

### O=C(O)C[C@H](O)/C=C\C(=O)[C@@H]1CO1, C8H10O5

Rotational constants (GHz): 1.656, 0.369, 0.352

23
C8H10O5
C -0.284 0.398 -1.503
H 1.034 -1.331 -1.232
C 1.176 0.999 2.738
H -2.062 0.150 -0.289
H -3.454 -2.597 -1.851
H 3.172 0.864 1.805
H 3.140 1.691 3.452
O -3.324 -1.717 -1.474
O 0.102 0.365 -2.864
H -0.157 1.426 -1.174
C 0.931 -0.360 0.609
C 2.643 1.056 2.731
C 0.606 -0.500 -0.685
C -1.762 0.049 -1.330
O -0.505 1.453 1.172
C 0.439 0.738 1.461
H -2.366 0.749 -1.911
O -1.347 -2.040 -2.463
H -0.094 -0.524 -3.182
O 1.960 -0.065 3.276
C -2.085 -1.333 -1.817
H 1.612 -1.061 1.071
H 0.626 1.590 3.460

### O=C(O)C[C@H](O)/C=C/C(=O)c1ccncc1, C11H11NO4

Rotational constants (GHz): 1.690, 0.173, 0.162

27
C11H11NO4
C 3.601 -3.167 -1.683
H -2.019 1.301 2.530
C 1.701 -1.884 -0.999
O -2.893 4.764 1.102
C -1.938 1.228 0.620
O 0.479 -0.511 -2.469
H -3.420 5.160 1.809
H -1.414 0.741 -1.468
O -1.442 0.871 1.889
H 1.042 -2.379 1.003
C -1.892 2.741 0.410
H -0.864 3.093 0.519
C -2.739 3.469 1.414
C 0.666 -0.847 -1.314
H 2.624 -1.700 -2.925
C 2.744 -3.527 0.396
C 2.646 -2.204 -1.970
H 4.355 -3.425 -2.415
O -3.226 2.977 2.403
N 3.663 -3.829 -0.522
H 2.800 -4.078 1.325
H 0.199 -0.448 0.829
H -2.981 0.902 0.518
C -0.094 -0.248 -0.190
C 1.755 -2.565 0.214
C -1.133 0.551 -0.438
H -2.222 3.016 -0.592

### O=C(S)/C=C/C(O)O, C4H6O3S

Rotational constants (GHz): 4.005, 0.728, 0.639

14
C4H6O3S
H -0.569 1.329 0.306
C 0.008 -0.664 -0.077
H -0.563 2.641 -3.421
H -0.651 -1.987 1.460
C 0.046 -1.156 1.337
H 0.273 -1.386 -0.838
H 1.965 -1.032 1.463
O 1.303 -1.706 1.644
O 0.004 0.238 -2.772
H -0.270 -0.438 3.088
S -0.696 2.694 -2.091
C -0.298 0.585 -0.430
C -0.271 0.977 -1.860
O -0.282 -0.096 2.191

### O=C([SiH3])/C=C\[C@H](O)C(=O)O, C5H8O4Si

Rotational constants (GHz): 2.513, 0.578, 0.511

18
C5H8O4Si
H -0.321 1.418 -1.883
H 1.941 -3.313 0.072
C -0.245 0.757 -1.029
H 3.298 -1.983 1.581
C -1.878 1.476 0.718
O -1.146 1.386 1.814
H -1.565 -0.535 0.060
C 0.958 0.256 -0.699
O -2.746 2.296 0.567
C 1.180 -0.709 0.387
H -0.545 0.613 1.740
H 1.814 0.501 -1.315
H 3.500 -1.692 -0.821
C -1.576 0.460 -0.394
O -2.580 0.537 -1.365
O 0.452 -0.750 1.382
Si 2.589 -2.010 0.293
H -3.129 1.292 -1.108